Bond dissociation enthalpy by substituent (computed, gas phase, 298.15 K, ±0.5 kcal/mol)

substituent: molecule, product, bond dissociation enthalpy (kcal/mol)
vinyl: C=CCS(=O)(=O)NCN(C)C, C=C[CH]S(=O)(=O)NCN(C)C + [H], 88.7
ethynyl: C#CCS(=O)(=O)NCN(C)C, C#C[CH]S(=O)(=O)NCN(C)C + [H], 91.0
phenyl: CN(C)CNS(=O)(=O)Cc1ccccc1, CN(C)CNS(=O)(=O)[CH]c1ccccc1 + [H], 91.5
hydroxy: CN(C)CNS(=O)(=O)CO, CN(C)CNS(=O)(=O)[CH]O + [H], 91.7
amino: CN(C)CNS(=O)(=O)CN, CN(C)CNS(=O)(=O)[CH]N + [H], 93.4
acetamido: CC(=O)NCS(=O)(=O)NCN(C)C, CC(=O)N[CH]S(=O)(=O)NCN(C)C + [H], 95.3
cyano: CN(C)CNS(=O)(=O)CC#N, CN(C)CNS(=O)(=O)[CH]C#N + [H], 96.3
cyclopropyl: CN(C)CNS(=O)(=O)CC1CC1, CN(C)CNS(=O)(=O)[CH]C1CC1 + [H], 97.2
benzyl: CN(C)CNS(=O)(=O)CCc1ccccc1, CN(C)CNS(=O)(=O)[CH]Cc1ccccc1 + [H], 98.6
methoxycarbonyl: COC(=O)CS(=O)(=O)NCN(C)C, COC(=O)[CH]S(=O)(=O)NCN(C)C + [H], 98.6
bromo: CN(C)CNS(=O)(=O)CBr, CN(C)CNS(=O)(=O)[CH]Br + [H], 98.8
isopropyl: CC(C)CS(=O)(=O)NCN(C)C, CC(C)[CH]S(=O)(=O)NCN(C)C + [H], 99.1
carbamoyl: CN(C)CNS(=O)(=O)CC(N)=O, CN(C)CNS(=O)(=O)[CH]C(N)=O + [H], 99.3
acetyl: CC(=O)CS(=O)(=O)NCN(C)C, CC(=O)[CH]S(=O)(=O)NCN(C)C + [H], 99.4
acetoxy: CC(=O)OCS(=O)(=O)NCN(C)C, CC(=O)O[CH]S(=O)(=O)NCN(C)C + [H], 100.1
aminomethyl: CN(C)CNS(=O)(=O)CCN, CN(C)CNS(=O)(=O)[CH]CN + [H], 100.6
methyl: CCS(=O)(=O)NCN(C)C, C[CH]S(=O)(=O)NCN(C)C + [H], 100.6
methylsulfonyl: CN(C)CNS(=O)(=O)CS(C)(=O)=O, CN(C)CNS(=O)(=O)[CH]S(C)(=O)=O + [H], 101.8
trifluoromethyl: CN(C)CNS(=O)(=O)CC(F)(F)F, CN(C)CNS(=O)(=O)[CH]C(F)(F)F + [H], 103.3
H: CN(C)CNS(C)(=O)=O, [CH2]S(=O)(=O)NCN(C)C + [H], 104.2

trifluoromethyl: O=C(COS(=O)(=O)O)CC(F)(F)F, O=[C]CC(F)(F)F + [CH2]OS(=O)(=O)O, 86.2
formyl: O=CCC(=O)COS(=O)(=O)O, O=[C]CC=O + [CH2]OS(=O)(=O)O, 87.3
H: CC(=O)COS(=O)(=O)O, C[C]=O + [CH2]OS(=O)(=O)O, 87.4
amino: NCC(=O)COS(=O)(=O)O, NC[C]=O + [CH2]OS(=O)(=O)O, 87.7
methyl: CCC(=O)COS(=O)(=O)O, CC[C]=O + [CH2]OS(=O)(=O)O, 87.7
aminomethyl: NCCC(=O)COS(=O)(=O)O, NCC[C]=O + [CH2]OS(=O)(=O)O, 89.5
carbamoyl: NC(=O)CC(=O)COS(=O)(=O)O, NC(=O)C[C]=O + [CH2]OS(=O)(=O)O, 91.7

aminomethyl: COC(=O)c1cc2cccc(CN)c2[nH]1, COC(=O)c1[c]c2cccc(CN)c2[nH]1 + [H], 120.4
cyclopropyl: COC(=O)c1cc2cccc(C3CC3)c2[nH]1, COC(=O)c1[c]c2cccc(C3CC3)c2[nH]1 + [H], 120.5
dimethylamino: COC(=O)c1cc2cccc(N(C)C)c2[nH]1, COC(=O)c1[c]c2cccc(N(C)C)c2[nH]1 + [H], 120.5
isopropyl: COC(=O)c1cc2cccc(C(C)C)c2[nH]1, COC(=O)c1[c]c2cccc(C(C)C)c2[nH]1 + [H], 120.5
methyl: COC(=O)c1cc2cccc(C)c2[nH]1, COC(=O)c1[c]c2cccc(C)c2[nH]1 + [H], 120.5
hydroxymethyl: COC(=O)c1cc2cccc(CO)c2[nH]1, COC(=O)c1[c]c2cccc(CO)c2[nH]1 + [H], 120.5
H: COC(=O)c1cc2ccccc2[nH]1, COC(=O)c1[c]c2ccccc2[nH]1 + [H], 120.6
tert-butyl: COC(=O)c1cc2cccc(C(C)(C)C)c2[nH]1, COC(=O)c1[c]c2cccc(C(C)(C)C)c2[nH]1 + [H], 120.6
acetamido: COC(=O)c1cc2cccc(NC(C)=O)c2[nH]1, COC(=O)c1[c]c2cccc(NC(C)=O)c2[nH]1 + [H], 120.6
vinyl: C=Cc1cccc2cc(C(=O)OC)[nH]c12, C=Cc1cccc2[c]c(C(=O)OC)[nH]c12 + [H], 120.6
hydroxy: COC(=O)c1cc2cccc(O)c2[nH]1, COC(=O)c1[c]c2cccc(O)c2[nH]1 + [H], 120.7
bromo: COC(=O)c1cc2cccc(Br)c2[nH]1, COC(=O)c1[c]c2cccc(Br)c2[nH]1 + [H], 120.7
chloro: COC(=O)c1cc2cccc(Cl)c2[nH]1, COC(=O)c1[c]c2cccc(Cl)c2[nH]1 + [H], 120.8
acetyl: COC(=O)c1cc2cccc(C(C)=O)c2[nH]1, COC(=O)c1[c]c2cccc(C(C)=O)c2[nH]1 + [H], 120.8
carbamoyl: COC(=O)c1cc2cccc(C(N)=O)c2[nH]1, COC(=O)c1[c]c2cccc(C(N)=O)c2[nH]1 + [H], 120.8
methoxycarbonyl: COC(=O)c1cc2cccc(C(=O)OC)c2[nH]1, COC(=O)c1[c]c2cccc(C(=O)OC)c2[nH]1 + [H], 120.8
formyl: COC(=O)c1cc2cccc(C=O)c2[nH]1, COC(=O)c1[c]c2cccc(C=O)c2[nH]1 + [H], 120.8
methylsulfonyl: COC(=O)c1cc2cccc(S(C)(=O)=O)c2[nH]1, COC(=O)c1[c]c2cccc(S(C)(=O)=O)c2[nH]1 + [H], 120.9
trifluoromethyl: COC(=O)c1cc2cccc(C(F)(F)F)c2[nH]1, COC(=O)c1[c]c2cccc(C(F)(F)F)c2[nH]1 + [H], 121.0
nitro: COC(=O)c1cc2cccc([N+](=O)[O-])c2[nH]1, COC(=O)c1[c]c2cccc([N+](=O)[O-])c2[nH]1 + [H], 121.2